Conformers, calculated (isolated molecules, atoms numbered as in the SMILES, hydrogens last, ±0.1 kcal/mol)

CCc1cccc(S[C@H]2CC[C@]3(C(C)(C)C)CC[C@]23C=O)c1

conformer,shape,energy above the lowest (kcal/mol)
1,C1-C2-C3-C4 -95°; C6-C7-S8-C9 178°; C7-S8-C9-C10 163°; C11-C12-C13-C14 55°; C18-C19-C20-O21 -8°,0.00
2,C1-C2-C3-C4 95°; C6-C7-S8-C9 -55°; C7-S8-C9-C10 166°; C11-C12-C13-C14 53°; C18-C19-C20-O21 -15°,0.84
3,C1-C2-C3-C4 91°; C6-C7-S8-C9 72°; C7-S8-C9-C10 66°; C11-C12-C13-C14 -65°; C18-C19-C20-O21 -14°,1.07
4,C1-C2-C3-C4 -90°; C6-C7-S8-C9 -109°; C7-S8-C9-C10 68°; C11-C12-C13-C14 -66°; C18-C19-C20-O21 -16°,1.08
5,C1-C2-C3-C4 -82°; C6-C7-S8-C9 -36°; C7-S8-C9-C10 170°; C11-C12-C13-C14 177°; C18-C19-C20-O21 -12°,1.11

CCc1cccc(S[C@H]2CC[C@]3(C(C)(C)C)CC[C@@]23C=O)c1

conformer,shape,energy above the lowest (kcal/mol)
1,C1-C2-C3-C4 -93°; C6-C7-S8-C9 -178°; C7-S8-C9-C10 169°; C11-C12-C13-C14 34°; C18-C19-C20-O21 130°,0.00
2,C1-C2-C3-C4 -86°; C6-C7-S8-C9 -12°; C7-S8-C9-C10 178°; C11-C12-C13-C14 33°; C18-C19-C20-O21 133°,0.43
3,C1-C2-C3-C4 173°; C6-C7-S8-C9 157°; C7-S8-C9-C10 -175°; C11-C12-C13-C14 159°; C18-C19-C20-O21 124°,0.73
4,C1-C2-C3-C4 85°; C6-C7-S8-C9 23°; C7-S8-C9-C10 160°; C11-C12-C13-C14 35°; C18-C19-C20-O21 10°,1.41
5,C1-C2-C3-C4 91°; C6-C7-S8-C9 79°; C7-S8-C9-C10 69°; C11-C12-C13-C14 -81°; C18-C19-C20-O21 7°,2.71

CCc1cccc(S[C@H]2CC[C@@]3(C(C)(C)C)CC[C@]23C=O)c1

conformer,shape,energy above the lowest (kcal/mol)
1,C1-C2-C3-C4 107°; C6-C7-S8-C9 -78°; C7-S8-C9-C10 -172°; C11-C12-C13-C14 -161°; C18-C19-C20-O21 -8°,0.00
2,C1-C2-C3-C4 -93°; C6-C7-S8-C9 -92°; C7-S8-C9-C10 -178°; C11-C12-C13-C14 -34°; C18-C19-C20-O21 -6°,0.51
3,C1-C2-C3-C4 -95°; C6-C7-S8-C9 106°; C7-S8-C9-C10 -170°; C11-C12-C13-C14 -160°; C18-C19-C20-O21 -6°,0.59
4,C1-C2-C3-C4 -87°; C6-C7-S8-C9 -49°; C7-S8-C9-C10 -169°; C11-C12-C13-C14 -160°; C18-C19-C20-O21 94°,1.80

CCc1cccc(S[C@H]2CC[C@@]3(C(C)(C)C)CC[C@@]23C=O)c1

conformer,shape,energy above the lowest (kcal/mol)
1,C1-C2-C3-C4 -80°; C6-C7-S8-C9 106°; C7-S8-C9-C10 -173°; C11-C12-C13-C14 -175°; C18-C19-C20-O21 178°,0.00
2,C1-C2-C3-C4 -98°; C6-C7-S8-C9 -78°; C7-S8-C9-C10 173°; C11-C12-C13-C14 52°; C18-C19-C20-O21 -12°,0.49
3,C1-C2-C3-C4 -90°; C6-C7-S8-C9 -79°; C7-S8-C9-C10 -178°; C11-C12-C13-C14 -175°; C18-C19-C20-O21 176°,0.62
4,C1-C2-C3-C4 165°; C6-C7-S8-C9 -83°; C7-S8-C9-C10 170°; C11-C12-C13-C14 171°; C18-C19-C20-O21 -13°,0.70
5,C1-C2-C3-C4 16°; C6-C7-S8-C9 -76°; C7-S8-C9-C10 176°; C11-C12-C13-C14 53°; C18-C19-C20-O21 -12°,1.14

CCc1cccc2[nH]cc(OC(=O)c3cccc4cc[nH]c34)c12

conformer,shape,energy above the lowest (kcal/mol)
1,C1-C2-C3-C4 -101°; C9-C10-O11-C12 -3°; C10-O11-C12-O13 0°; O11-C12-C14-C15 -1°; hydrogen bond N21-H···O13 2.17 Å,0.00
2,C1-C2-C3-C4 -105°; C9-C10-O11-C12 -103°; C10-O11-C12-O13 4°; O11-C12-C14-C15 0°; hydrogen bond N21-H···O13 2.17 Å,0.99
3,C1-C2-C3-C4 -1°; C9-C10-O11-C12 -1°; C10-O11-C12-O13 0°; O11-C12-C14-C15 -1°; hydrogen bond N21-H···O13 2.16 Å,1.12

CCc1cccc2[nH]ccc12

conformer,shape,energy above the lowest (kcal/mol)
1,C1-C2-C3-C4 -102°,0.00
2,C1-C2-C3-C4 -180°,3.79